**Acidities (calculated, gas phase, 298.15 K, machine-learned potential, ±0.5 kcal/mol)**

**O=C1CCC(C2CC2)O1**

ion formed: atom; deprotonation enthalpy (kcal/mol)
O=C1[CH-]CC(C2CC2)O1: C; 368.7

**O=C1CCC(Cc2ccccc2)O1**

O=C1[CH-]CC(Cc2ccccc2)O1: C; 367.7

**O=C1CCC(Cl)O1**

O=C1[CH-]CC(Cl)O1: C; 358.3